Dissociation curves, computed (gas phase, molecules kept rigid in the shapes that they have in contact, zero with the same shapes far apart, ±0.1 kcal/mol)

O=CCO and ethane, CC, C···C:

distance (Å)	interaction energy (kcal/mol)
3.04	-0.6
3.24	-1.7
3.44	-2.0
3.64	-1.9
3.84	-1.6
4.14	-1.1
4.44	-0.8
4.94	-0.4
5.44	-0.2
6.44	-0.1
7.44	0.0
9.44	0.0

C[C@@H](F)Cl and bromomethane, CBr, C···Br:

distance (Å)	interaction energy (kcal/mol)
3.31	-1.4
3.51	-3.0
3.71	-3.3
3.91	-3.2
4.11	-2.8
4.41	-2.2
4.71	-1.6
5.21	-1.0
5.71	-0.7
6.71	-0.3
7.71	-0.2
9.71	-0.1

N#C/C=C/C[SiH3] and furan, c1ccoc1, C···C:

distance (Å)	interaction energy (kcal/mol)
2.96	-2.3
3.16	-4.2
3.36	-4.7
3.56	-4.4
3.76	-3.9
4.06	-3.0
4.36	-2.3
4.86	-1.4
5.36	-0.9
6.36	-0.4
7.36	-0.2
9.36	-0.1

SC/C=C/Br and acetylene, C#C, Br···C:

distance (Å)	interaction energy (kcal/mol)
3.56	-2.3
3.76	-3.1
3.96	-3.2
4.16	-3.1
4.36	-2.9
4.66	-2.4
4.96	-2.0
5.46	-1.3
5.96	-0.8
6.96	-0.3
7.96	-0.1
9.96	0.0

NC[P@@H]O and acetic acid, CC(=O)O, H···O:

distance (Å)	interaction energy (kcal/mol)
1.43	-2.3
1.63	-7.3
1.83	-8.4
2.03	-7.8
2.23	-6.8
2.53	-5.1
2.83	-3.7
3.33	-2.2
3.83	-1.4
4.83	-0.6
5.83	-0.3
7.83	-0.1

CCC1=CC1 and formamide, NC=O, C···N:

distance (Å)	interaction energy (kcal/mol)
2.95	-1.6
3.15	-3.4
3.35	-3.8
3.55	-3.6
3.75	-3.1
4.05	-2.4
4.35	-1.7
4.85	-1.0
5.35	-0.6
6.35	-0.3
7.35	-0.1
9.35	0.0